# Calculated conformers (gas phase, atoms numbered as in the SMILES, hydrogens last, ±0.004 eV)

## COc1sc(Cl)cc1/C=N/O

| conformer | shape | ΔE (eV) |
| --- | --- | --- |
| 1 | C1-O2-C3-S4 0°; C7-C8-C9-N10 0°; C9-N10-O11-H17 180° | 0.000 |
| 2 | C1-O2-C3-S4 -1°; C7-C8-C9-N10 -180°; C9-N10-O11-H17 -180° | 0.127 |

## COC(=O)C(=O)c1cccs1

| conformer | shape | ΔE (eV) |
| --- | --- | --- |
| 1 | C1-O2-C3-O4 -1°; O2-C3-C5-O6 -31°; C3-C5-C7-C8 -3° | 0.000 |
| 2 | C1-O2-C3-O4 0°; O2-C3-C5-O6 0°; C3-C5-C7-C8 -180° | 0.008 |
| 3 | C1-O2-C3-O4 -176°; O2-C3-C5-O6 55°; C3-C5-C7-C8 1° | 0.225 |
| 4 | C1-O2-C3-O4 -173°; O2-C3-C5-O6 42°; C3-C5-C7-C8 174° | 0.266 |

## N[C@@H]1CN(C(N)(F)F)[C@@H]2N[C@H]12

| conformer | shape | ΔE (eV) |
| --- | --- | --- |
| 1 | H12-N1-C2-C3 -173°; C3-N4-C5-N6 175°; N4-C5-N6-H17 174° | 0.000 |
| 2 | H12-N1-C2-C3 -173°; C3-N4-C5-N6 61°; N4-C5-N6-H17 61° | 0.004 |
| 3 | H12-N1-C2-C3 57°; C3-N4-C5-N6 176°; N4-C5-N6-H17 175° | 0.005 |
| 4 | H12-N1-C2-C3 58°; C3-N4-C5-N6 61°; N4-C5-N6-H17 61° | 0.011 |
| 5 | H12-N1-C2-C3 -174°; C3-N4-C5-N6 -55°; N4-C5-N6-H17 -168° | 0.020 |

## c1cc2c([nH]1)[C@@H]1CCC[C@@H]1C2

| conformer | shape | ΔE (eV) |
| --- | --- | --- |
| 1 | differs in other angles | 0.000 |
| 2 | differs in other angles | 0.017 |

## O=C(O)C/C=C/c1cccc(S)c1

| conformer | shape | ΔE (eV) |
| --- | --- | --- |
| 1 | O1-C2-O3-H14 0°; O1-C2-C4-C5 -14°; C2-C4-C5-C6 -131°; C5-C6-C7-C8 159°; C10-C11-S12-H22 -178° | 0.000 |
| 2 | O1-C2-O3-H14 1°; O1-C2-C4-C5 17°; C2-C4-C5-C6 132°; C5-C6-C7-C8 15°; C10-C11-S12-H22 0° | 0.002 |
| 3 | O1-C2-O3-H14 0°; O1-C2-C4-C5 -14°; C2-C4-C5-C6 -131°; C5-C6-C7-C8 -15°; C10-C11-S12-H22 179° | 0.004 |
| 4 | O1-C2-O3-H14 0°; O1-C2-C4-C5 15°; C2-C4-C5-C6 130°; C5-C6-C7-C8 172°; C10-C11-S12-H22 -175° | 0.005 |
| 5 | O1-C2-O3-H14 0°; O1-C2-C4-C5 11°; C2-C4-C5-C6 130°; C5-C6-C7-C8 0°; C10-C11-S12-H22 179° | 0.006 |

## CCC[P@@](c1nn[nH]n1)[C@@H](C)C(=O)[C@](O)(C#N)NC

| conformer | shape | ΔE (eV) |
| --- | --- | --- |
| 1 | C1-C2-C3-P4 172°; C2-C3-P4-C5 -60°; C3-P4-C5-N6 131°; C3-P4-C10-C11 73°; P4-C10-C12-O13 -38°; hydrogen bond O15-H···O13 1.93 Å; hydrogen bond N18-H···N6 2.17 Å | 0.000 |
| 2 | C1-C2-C3-P4 179°; C2-C3-P4-C5 79°; C3-P4-C5-N6 10°; C3-P4-C10-C11 -35°; P4-C10-C12-O13 -63°; hydrogen bond O15-H···O13 1.96 Å | 0.059 |
| 3 | C1-C2-C3-P4 -64°; C2-C3-P4-C5 94°; C3-P4-C5-N6 15°; C3-P4-C10-C11 -37°; P4-C10-C12-O13 -69°; hydrogen bond O15-H···O13 1.96 Å | 0.087 |
| 4 | C1-C2-C3-P4 69°; C2-C3-P4-C5 87°; C3-P4-C5-N6 167°; C3-P4-C10-C11 -38°; P4-C10-C12-O13 -81°; hydrogen bond O15-H···O13 1.96 Å | 0.090 |
| 5 | C1-C2-C3-P4 -61°; C2-C3-P4-C5 -178°; C3-P4-C5-N6 146°; C3-P4-C10-C11 157°; P4-C10-C12-O13 66°; hydrogen bond O15-H···N6 1.86 Å | 0.135 |